Calculated tautomers (gas phase, 298.15 K, ±0.3 to 0.8 kcal/mol)

tautomer A: tautomer B, ΔH (A to B) (kcal/mol), ΔG (A to B) (kcal/mol)
- C#CCOC(=C)S: C#CCOC(C)=S, -15.0, -15.5
- C=COB(O)c1nnc(Cc2nnn[nH]2)c(C#N)n1: C=COB(O)c1nnc(Cc2nn[nH]n2)c(C#N)n1, -0.8, -1.3
- OC#Cc1ccco1: O=C=Cc1ccco1, -30.8, -30.2